Calculated proton affinities (gas phase, 298.15 K, from a machine-learned potential, ±0.4 kcal/mol):

**OB(O)c1ccc[nH]1**

| ion formed | atom | proton affinity (kcal/mol) |
| --- | --- | --- |
| OB([OH2+])c1ccc[nH]1 | O | 183.1 |

**Oc1ccc[nH]1**

| ion formed | atom | proton affinity (kcal/mol) |
| --- | --- | --- |
| [OH2+]c1ccc[nH]1 | O | 172.6 |

**Sc1ccc(Br)[nH]1**

| ion formed | atom | proton affinity (kcal/mol) |
| --- | --- | --- |
| [SH2+]c1ccc(Br)[nH]1 | S | 182.7 |